**Computed geometry and vibrations (gas phase, Å, at the energy minimum)**

**CCCO/C=C\Cc1ccccc1, C12H16O**

29
C12H16O
C 0.603 1.119 -0.733
H -0.123 -3.539 -2.401
C -2.140 2.824 2.706
H 1.675 -3.093 -0.593
C 0.165 -2.598 -2.870
H -1.131 -0.079 -0.501
C -1.909 2.461 1.381
H 1.902 -1.341 -3.080
C -0.842 0.963 -0.360
H -2.355 3.037 0.580
H 2.274 -3.053 -3.002
H -1.754 2.364 4.767
H -1.461 1.571 -1.022
H 2.977 -1.940 -0.935
H -0.482 -1.817 -2.474
H -2.762 3.679 2.929
H 0.987 2.113 -0.915
O 1.119 -1.168 -0.474
H -0.333 0.406 4.236
C 1.625 -2.277 -2.590
C -0.774 0.986 3.438
C 1.919 -2.163 -1.106
C -1.574 2.086 3.737
C -0.542 0.631 2.116
H -0.019 -2.683 -3.939
H 2.513 0.256 -1.055
C 1.470 0.109 -0.793
H 0.085 -0.221 1.881
C -1.110 1.364 1.072

Frequencies (harmonic, cm-1): 22, 27, 32, 49, 106, 156, 171, 228, 256, 281, 339, 410, 412, 443, 485, 510, 612, 628, 645, 711, 753, 762, 780, 839, 861, 882, 910, 927, 935, 940, 965, 988, 1004, 1017, 1026, 1050, 1079, 1105, 1120, 1152, 1171, 1188, 1199, 1221, 1226, 1272, 1305, 1318, 1326, 1340, 1366, 1382, 1407, 1418, 1436, 1485, 1486, 1489, 1502, 1513, 1513, 1532, 1632, 1652, 1716, 3017, 3038, 3040, 3045, 3075, 3094, 3104, 3116, 3126, 3142, 3169, 3172, 3184, 3192, 3193, 3205
Zero-point energy: 661.7 kJ/mol
Entropy at 298.15 K (vibrations below 60 cm^-1 counted as 60): 477.7 J/(mol K)
Rotational constants (GHz): 2.063, 0.329, 0.312

**O[C@H]1CC[C@H]1CF, C5H9FO**

16
C5H9FO
H -0.256 -0.676 2.323
C 1.302 -0.606 -0.524
H 0.881 -1.594 -0.703
H -0.041 0.208 -2.148
C -1.640 -0.011 -0.002
O 0.391 -1.051 1.720
H -1.515 -1.069 -0.231
H 1.483 0.646 1.258
F -2.243 0.073 1.255
H -2.324 0.442 -0.720
H -0.495 1.747 0.341
C 0.777 -0.054 0.805
C -0.326 0.716 0.033
H 1.118 1.369 -1.487
H 2.379 -0.642 -0.666
C 0.508 0.501 -1.255

Frequencies (harmonic, cm-1): 103, 127, 213, 263, 284, 384, 421, 587, 661, 766, 842, 903, 948, 972, 989, 1030, 1055, 1097, 1171, 1180, 1215, 1249, 1251, 1263, 1273, 1292, 1358, 1366, 1409, 1436, 1487, 1505, 1516, 3029, 3062, 3071, 3081, 3088, 3121, 3127, 3146, 3831
Zero-point energy: 359.9 kJ/mol
Entropy at 298.15 K (vibrations below 60 cm^-1 counted as 60): 347.6 J/(mol K)
Rotational constants (GHz): 3.919, 2.349, 1.677